# Tautomeric equilibria, computed (gas phase, 298.15 K, machine-learned potential, ±1.4 kJ/mol)

tautomer A  tautomer B  ΔH (A to B) (kJ/mol)  ΔG (A to B) (kJ/mol)  B at equilibrium (%)
CCNC=CC=O   CCN=CCC=O   36                    33                    <1
CCN=CC=CO   CCN=CCC=O   20                    14                    <1